# Isomers of C6H12BrNO (calculated, isolated molecules, 298.15 K, ±1.7 kJ/mol)

isomer: relative enthalpy (kJ/mol)
- NC[C@@H]1CCCO[C@@H]1Br: 0
- CN(C)[C@@H]1C[C@@H](Br)CO1: 55